**Electron affinities of radicals, computed (gas phase, 298.15 K, from a machine-learned potential, ±0.5 kcal/mol)**

| radical | anion | electron affinity (kcal/mol) |
| --- | --- | --- |
| [O]C(=O)N1CCN(F)CC1 | O=C([O-])N1CCN(F)CC1 | 85.0 |
| [O]CN1CC1 | [O-]CN1CC1 | 50.2 |
| NC([CH]C(=O)O)CBr | NC([CH-]C(=O)O)CBr | 53.9 |
| NC(CBr)CC([O])=O | NC(CBr)CC(=O)[O-] | 88.9 |
| [O]B(O)C(F)CC1CC1 | [O-]B(O)C(F)CC1CC1 | 75.6 |
| [CH2]C(=O)Oc1cc2ccc(Br)cc2o1 | [CH2-]C(=O)Oc1cc2ccc(Br)cc2o1 | 61.7 |
| C=CC(=C)B([O])O | C=CC(=C)B([O-])O | 73.3 |
| CS[CH]C(=O)CSC | CS[CH-]C(=O)CSC | 45.8 |
| [O]C(O)(CC(F)F)c1ccco1 | [O-]C(O)(CC(F)F)c1ccco1 | 72.8 |
| C[N]S(=O)(=O)CCN | C[N-]S(=O)(=O)CCN | 68.3 |
| [CH2]C(=O)C(O)C(=O)OCCN | [CH2-]C(=O)C(O)C(=O)OCCN | 59.5 |
| CC(=O)[C](O)C(=O)OCCN | CC(=O)[C-](O)C(=O)OCCN | 53.6 |
| CC(=O)C([O])C(=O)OCCN | CC(=O)C([O-])C(=O)OCCN | 63.4 |
| N#Cc1cnccc1C[O] | N#Cc1cnccc1C[O-] | 64.4 |